## Calculated deprotonation enthalpies of CCCOC(=O)CBr (isolated molecules, 298.15 K, from a machine-learned potential, ±0.5 kcal/mol)

ion formed: atom, deprotonation enthalpy (kcal/mol)
CCCOC(=O)[CH-]Br: C, 360.3